**Reaction thermochemistry (computed, gas phase, 298.15 K, ±3 kJ/mol)**

| reaction | type | reaction enthalpy (kJ/mol) | ΔG (kJ/mol) |
| --- | --- | --- | --- |
| CCn1ccc(=O)cc1 + C (methane) → CC (ethane) + Cn1ccc(=O)cc1 | exchange of groups with methane | 21.3 | 16.6 |
| CCn1ccc(=O)cc1 + ClCl (chlorine) → CC(Cl)n1ccc(=O)cc1 + Cl (hydrogen chloride) | chlorination of a saturated carbon | -121.6 | -117.9 |
| O=CC(=O)c1nnon1 + CN (methylamine) → CN=C(C=O)c1nnon1 + O (water) | imine formation with methylamine | -44.2 | -38.1 |
| O=CC(=O)c1nnon1 + C (methane) → C=O (formaldehyde) + CC(=O)c1nnon1 | exchange of groups with methane | -6.4 | -12.0 |
| C=CC(S(C)=O)S(C)=O + C (methane) → C=CC (propene) + CS(=O)CS(C)=O | exchange of groups with methane | 19.8 | 11.2 |
| C=CC(S(C)=O)S(C)=O + Cl (hydrogen chloride) → CS(=O)C(CCCl)S(C)=O | addition of hydrogen chloride to the C=C bond | -63.6 | -17.0 |
| Oc1ccnc(O)c1 + ClCl (chlorine) → Oc1cc(O)nc(Cl)c1 + Cl (hydrogen chloride) | chlorination of the aromatic ring | -126.0 | -124.0 |
| Oc1ccnc(O)c1 + O[N+](=O)[O-] (nitric acid) → O=[N+]([O-])c1cc(O)cc(O)n1 + O (water) | nitration of the aromatic ring with nitric acid | -117.9 | -112.3 |
| C#CC(C)CCC(C)=O + C (methane) → C#CC(C)CCC + CC=O (acetaldehyde) | exchange of groups with methane | 45.1 | 35.9 |
| C#CC(C)CCC(C)=O + C#N (hydrogen cyanide) → C#CC(C)CCC(C)(O)C#N | addition of hydrogen cyanide to the carbonyl group | -40.6 | 7.9 |
| C#CCOC(=O)CF + C (methane) → C#CCOC(C)=O + CF (fluoromethane) | exchange of groups with methane | -0.8 | -7.7 |
| C#CCOC(=O)CF + ClCl (chlorine) → C#CC(Cl)OC(=O)CF + Cl (hydrogen chloride) | chlorination of a saturated carbon | -109.1 | -106.5 |